**Computed electron affinities of radicals (isolated molecules, 298.15 K, ±2 kJ/mol)**

radical	anion	electron affinity (kJ/mol)
[NH]C(C=O)c1ccoc1	[NH-]C(C=O)c1ccoc1	173
N[C](C=O)c1ccoc1	N[C-](C=O)c1ccoc1	143
[NH]C(C=O)c1nnno1	[NH-]C(C=O)c1nnno1	231
N[C](C=O)c1nnno1	N[C-](C=O)c1nnno1	239
[NH]C(CO)C1CC1	[NH-]C(CO)C1CC1	147
NC(C[O])C1CC1	NC(C[O-])C1CC1	196